## Isomers (calculated, isolated molecules, 298.15 K)

### C4H5F4NO (±0.8 kJ/mol)

isomer,ΔH relative to the lowest isomer listed (kJ/mol)
O/N=C(/CF)CC(F)(F)F,0.0
O/N=C(\CF)CC(F)(F)F,1.8

### C15H20N2O2S (±1.3 kJ/mol)

isomer,ΔH relative to the lowest isomer listed (kJ/mol)
O=[N+]([O-])[C@H]1CC[C@H]2C[C@H]3CC[C@@H](C#C[C@H]4N[C@H]4S)[C@H]3[C@@H]21,0.0
O=[N+]([O-])[C@H]1CC[C@H]2C[C@H]3CC[C@H](C#C[C@H]4N[C@@H]4S)[C@H]3[C@H]21,6.8
O=[N+]([O-])[C@H]1CC[C@@H]2C[C@H]3CC[C@H](C#C[C@@H]4N[C@H]4S)[C@@H]3[C@@H]21,7.9
O=[N+]([O-])[C@H]1CC[C@H]2C[C@H]3CC[C@H](C#C[C@@H]4N[C@H]4S)[C@H]3[C@@H]21,9.1

### C12H12O3 (±3 kJ/mol)

isomer,ΔH relative to the lowest isomer listed (kJ/mol)
CC(=O)C/C=C/c1cccc(C(=O)O)c1,0.0
O=Cc1cccc(C(=O)OCC2CC2)c1,94.9
C=C/C=C(\CO)C(=O)Oc1ccccc1,120.8
C=C(C)C(=O)C(=O)c1ccc(OC)cc1,135.8
C#CCOC(=O)[C@H](O)Cc1ccccc1,188.9
C=CO[C@H](/C=C/C=O)Oc1ccccc1,224.6
C#C[C@H](O)C(=O)Cc1ccc(OC)cc1,260.9
O=C[C@H](/C=C/[C@H]1CO1)Oc1ccccc1,277.1